Computed effects of one substituent (gas phase, 298.15 K, machine-learned potential, ±0.5 kcal/mol):

**Bond dissociation enthalpy**

substituent	molecule	product	bond dissociation enthalpy (kcal/mol)
tert-butyl	C=Cc1cccc(NCC(C)(C)C)c1	C=Cc1c[c]ccc1 + CC(C)(C)C[NH]	99.5
hydroxymethyl	C=Cc1cccc(NCCO)c1	C=Cc1c[c]ccc1 + [NH]CCO	99.8
methylthio	C=Cc1cccc(NCSC)c1	C=Cc1c[c]ccc1 + CSC[NH]	100.2
ethyl	C=Cc1cccc(NCCC)c1	C=Cc1c[c]ccc1 + CCC[NH]	100.3
isopropyl	C=Cc1cccc(NCC(C)C)c1	C=Cc1c[c]ccc1 + CC(C)C[NH]	100.4
amino	C=Cc1cccc(NCN)c1	C=Cc1c[c]ccc1 + [NH]CN	100.5
carbamoyl	C=Cc1cccc(NCC(N)=O)c1	C=Cc1c[c]ccc1 + [NH]CC(N)=O	100.5
methyl	C=Cc1cccc(NCC)c1	C=Cc1c[c]ccc1 + CC[NH]	100.5
H	C=Cc1cccc(NC)c1	C=Cc1c[c]ccc1 + C[NH]	100.6
trifluoromethyl	C=Cc1cccc(NCC(F)(F)F)c1	C=Cc1c[c]ccc1 + [NH]CC(F)(F)F	100.7
dimethylamino	C=Cc1cccc(NCN(C)C)c1	C=Cc1c[c]ccc1 + CN(C)C[NH]	100.8
carboxy	C=Cc1cccc(NCC(=O)O)c1	C=Cc1c[c]ccc1 + [NH]CC(=O)O	100.9
ethynyl	C#CCNc1cccc(C=C)c1	C#CC[NH] + C=Cc1c[c]ccc1	100.9
methoxycarbonyl	C=Cc1cccc(NCC(=O)OC)c1	C=Cc1c[c]ccc1 + COC(=O)C[NH]	101.0
cyclopropyl	C=Cc1cccc(NCC2CC2)c1	C=Cc1c[c]ccc1 + [NH]CC1CC1	101.0
hydroxy	C=Cc1cccc(NCO)c1	C=Cc1c[c]ccc1 + [NH]CO	101.0
mercapto	C=Cc1cccc(NCS)c1	C=Cc1c[c]ccc1 + [NH]CS	101.1
vinyl	C=CCNc1cccc(C=C)c1	C=CC[NH] + C=Cc1c[c]ccc1	101.2
aminomethyl	C=Cc1cccc(NCCN)c1	C=Cc1c[c]ccc1 + [NH]CCN	101.3
formyl	C=Cc1cccc(NCC=O)c1	C=Cc1c[c]ccc1 + [NH]CC=O	101.4
acetyl	C=Cc1cccc(NCC(C)=O)c1	C=Cc1c[c]ccc1 + CC(=O)C[NH]	101.4
cyano	C=Cc1cccc(NCC#N)c1	C=Cc1c[c]ccc1 + N#CC[NH]	101.4
phenyl	C=Cc1cccc(NCc2ccccc2)c1	C=Cc1c[c]ccc1 + [NH]Cc1ccccc1	101.7
methoxy	C=Cc1cccc(NCOC)c1	C=Cc1c[c]ccc1 + COC[NH]	101.8
methylsulfonyl	C=Cc1cccc(NCS(C)(=O)=O)c1	C=Cc1c[c]ccc1 + CS(=O)(=O)C[NH]	101.9
nitro	C=Cc1cccc(NC[N+](=O)[O-])c1	C=Cc1c[c]ccc1 + [NH]C[N+](=O)[O-]	101.9
benzyl	C=Cc1cccc(NCCc2ccccc2)c1	C=Cc1c[c]ccc1 + [NH]CCc1ccccc1	102.0
fluoro	C=Cc1cccc(NCF)c1	C=Cc1c[c]ccc1 + [NH]CF	102.0
acetamido	C=Cc1cccc(NCNC(C)=O)c1	C=Cc1c[c]ccc1 + CC(=O)NC[NH]	102.5
chloro	C=Cc1cccc(NCCl)c1	C=Cc1c[c]ccc1 + [NH]CCl	102.9
bromo	C=Cc1cccc(NCBr)c1	C=Cc1c[c]ccc1 + [NH]CBr	103.9
acetoxy	C=Cc1cccc(NCOC(C)=O)c1	C=Cc1c[c]ccc1 + CC(=O)OC[NH]	104.4

**Deprotonation enthalpy**

substituent	molecule	product	deprotonation enthalpy (kcal/mol)
nitro	CC(CN(C)C)C[N+](=O)[O-]	CC([CH-][N+](=O)[O-])CN(C)C	355.0
formyl	CC(CC=O)CN(C)C	CC([CH-]C=O)CN(C)C	362.3
acetyl	CC(=O)CC(C)CN(C)C	CC(=O)[CH-]C(C)CN(C)C	365.6
methylsulfonyl	CC(CN(C)C)CS(C)(=O)=O	CC([CH-]S(C)(=O)=O)CN(C)C	367.7
carboxy	CC(CC(=O)O)CN(C)C	CC([CH-]C(=O)O)CN(C)C	368.2
methoxycarbonyl	COC(=O)CC(C)CN(C)C	COC(=O)[CH-]C(C)CN(C)C	370.7
cyano	CC(CC#N)CN(C)C	CC([CH-]C#N)CN(C)C	374.1
carbamoyl	CC(CC(N)=O)CN(C)C	CC([CH-]C(N)=O)CN(C)C	374.4

**Proton affinity**

substituent	molecule	product	proton affinity (kcal/mol)
nitro	COc1cccc([N+](=O)[O-])n1	COc1cccc([N+](=O)[O-])[nH+]1	209.8
cyano	COc1cccc(C#N)n1	COc1cccc(C#N)[nH+]1	209.9
trifluoromethyl	COc1cccc(C(F)(F)F)n1	COc1cccc(C(F)(F)F)[nH+]1	212.7
fluoro	COc1cccc(F)n1	COc1cccc(F)[nH+]1	212.8
methylsulfonyl	COc1cccc(S(C)(=O)=O)n1	COc1cccc(S(C)(=O)=O)[nH+]1	215.7
chloro	COc1cccc(Cl)n1	COc1cccc(Cl)[nH+]1	216.7
bromo	COc1cccc(Br)n1	COc1cccc(Br)[nH+]1	217.4
formyl	COc1cccc(C=O)n1	COc1cccc(C=O)[nH+]1	219.4
hydroxy	COc1cccc(O)n1	COc1cccc(O)[nH+]1	219.8
carboxy	COc1cccc(C(=O)O)n1	COc1cccc(C(=O)O)[nH+]1	220.0
mercapto	COc1cccc(S)n1	COc1cccc(S)[nH+]1	220.8
carbamoyl	COc1cccc(C(N)=O)n1	COc1cccc(C(N)=O)[nH+]1	221.3
ethynyl	C#Cc1cccc(OC)n1	C#Cc1cccc(OC)[nH+]1	223.1
H	COc1ccccn1	COc1cccc[nH+]1	223.2
acetyl	COc1cccc(C(C)=O)n1	COc1cccc(C(C)=O)[nH+]1	223.3
methoxy	COc1cccc(OC)n1	COc1cccc(OC)[nH+]1	224.5
acetoxy	COc1cccc(OC(C)=O)n1	COc1cccc(OC(C)=O)[nH+]1	224.6
methylthio	COc1cccc(SC)n1	COc1cccc(SC)[nH+]1	224.7
vinyl	C=Cc1cccc(OC)n1	C=Cc1cccc(OC)[nH+]1	225.3
methoxycarbonyl	COC(=O)c1cccc(OC)n1	COC(=O)c1cccc(OC)[nH+]1	225.7
amino	COc1cccc(N)n1	COc1cccc(N)[nH+]1	226.9
cyclopropyl	COc1cccc(C2CC2)n1	COc1cccc(C2CC2)[nH+]1	227.0
ethyl	CCc1cccc(OC)n1	CCc1cccc(OC)[nH+]1	227.6
hydroxymethyl	COc1cccc(CO)n1	COc1cccc(CO)[nH+]1	228.0
isopropyl	COc1cccc(C(C)C)n1	COc1cccc(C(C)C)[nH+]1	228.2
phenyl	COc1cccc(-c2ccccc2)n1	COc1cccc(-c2ccccc2)[nH+]1	228.5
tert-butyl	COc1cccc(C(C)(C)C)n1	COc1cccc(C(C)(C)C)[nH+]1	229.0
benzyl	COc1cccc(Cc2ccccc2)n1	COc1cccc(Cc2ccccc2)[nH+]1	231.5
dimethylamino	COc1cccc(N(C)C)n1	COc1cccc(N(C)C)[nH+]1	232.5
aminomethyl	COc1cccc(CN)n1	COc1cccc(CN)[nH+]1	233.3